Calculated reaction enthalpies from bond strengths (isolated molecules, 298.15 K, bond dissociation enthalpies in kcal/mol, ±0.5 kcal/mol)

CS(=O)(=O)OCCC(=O)O + C -> CO + CS(=O)(=O)OCCC=O: ΔH 33.3 kcal/mol
  broken: O-C in CS(=O)(=O)OCCC(=O)O 110.9, C-H in C 104.7
  formed: O-C in CO 91.8, C-H in CS(=O)(=O)OCCC=O 90.5